Computed dissociation curves of [SiH3]N1CC1 and acetic acid (CC(=O)O), N···C (isolated molecules, molecules kept rigid in the shapes that they have in contact, zero with the same shapes far apart, machine-learned potential, ±0.1 kcal/mol)

| distance (Å) | interaction energy (kcal/mol) |
| --- | --- |
| 2.54 | -2.0 |
| 2.74 | -4.5 |
| 2.94 | -5.0 |
| 3.14 | -4.7 |
| 3.34 | -4.1 |
| 3.64 | -3.1 |
| 3.94 | -2.3 |
| 4.44 | -1.3 |
| 4.94 | -0.8 |
| 5.94 | -0.3 |
| 6.94 | -0.2 |
| 8.94 | -0.1 |